**Proton affinity by substituent, calculated (gas phase, 298.15 K, from a machine-learned potential, ±0.03 eV)**

substituent,molecule,product,proton affinity (eV)
2-furyl,O=C(O)C(Nc1ccncc1)c1ccco1,OC(=[OH+])C(Nc1ccncc1)c1ccco1,8.616
methoxy,COC(Nc1ccncc1)C(=O)O,COC(Nc1ccncc1)C(O)=[OH+],8.433
acetyl,CC(=O)C(Nc1ccncc1)C(=O)O,CC(=O)C(Nc1ccncc1)C(O)=[OH+],8.593
H,O=C(O)CNc1ccncc1,OC(=[OH+])CNc1ccncc1,8.396
methyl,CC(Nc1ccncc1)C(=O)O,CC(Nc1ccncc1)C(O)=[OH+],8.539